Calculated reaction enthalpies from bond strengths (gas phase, 298.15 K, bond dissociation enthalpies in kJ/mol, ±3 kJ/mol)

COC(=O)COC(=O)c1cccc(Br)c1 + chloromethane, CCl → methane, C + COC(=O)C(Cl)OC(=O)c1cccc(Br)c1: ΔH -3.4 kJ/mol
  broken: H-C in COC(=O)COC(=O)c1cccc(Br)c1 388.7, C-Cl in chloromethane, CCl 349.7
  formed: H-C in methane, C 438.0, C-Cl in COC(=O)C(Cl)OC(=O)c1cccc(Br)c1 303.8

COC(=O)COC(=O)c1cccc(C#N)c1 + hydrogen peroxide, OO → COC(=O)COC(=O)O + N#Cc1cccc(O)c1: ΔH -275.4 kJ/mol
  broken: C-C in COC(=O)COC(=O)c1cccc(C#N)c1 455.7, O-O in hydrogen peroxide, OO 209.5
  formed: C-O in COC(=O)COC(=O)O 472.3, C-O in N#Cc1cccc(O)c1 468.3

COC(=O)COC(=O)c1cccc(C)c1 + methane, C → CCOC(=O)c1cccc(C)c1 + methyl formate, COC=O: ΔH 23.8 kJ/mol
  broken: C-C in COC(=O)COC(=O)c1cccc(C)c1 378.5, C-H in methane, C 438.0
  formed: C-C in CCOC(=O)c1cccc(C)c1 376.8, C-H in methyl formate, COC=O 415.9

COC(=O)COC(=O)c1cccc(C=O)c1 + ammonia, N → formamide, NC=O + COC(=O)COC(=O)c1ccccc1: ΔH -25.7 kJ/mol
  broken: C-C in COC(=O)COC(=O)c1cccc(C=O)c1 414.4, N-H in ammonia, N 448.6
  formed: C-N in formamide, NC=O 416.0, C-H in COC(=O)COC(=O)c1ccccc1 472.7

COC(=O)COC(=O)c1cccc(CO)c1 + hydrogen peroxide, OO → O=C(O)COC(=O)c1cccc(CO)c1 + methyl hydroperoxide, COO: ΔH -11.3 kJ/mol
  broken: C-O in COC(=O)COC(=O)c1cccc(CO)c1 420.2, O-O in hydrogen peroxide, OO 209.5
  formed: C-O in O=C(O)COC(=O)c1cccc(CO)c1 456.7, O-O in methyl hydroperoxide, COO 184.3

COC(=O)COC(=O)c1cccc(N)c1 + chlorine, ClCl → COC(=O)C(Cl)OC(=O)c1cccc(N)c1 + hydrogen chloride, Cl: ΔH -105.8 kJ/mol
  broken: C-H in COC(=O)COC(=O)c1cccc(N)c1 385.0, Cl-Cl in chlorine, ClCl 242.0
  formed: C-Cl in COC(=O)C(Cl)OC(=O)c1cccc(N)c1 301.7, H-Cl in hydrogen chloride, Cl 431.1